Calculated positions (Å) and forces (kJ/mol/Å, ±0.9), a distorted molecule. Atoms in the order of the SMILES, hydrogens last

CC#CCC(=O)COC(C)=O

Energy above the relaxed shape: 104.1 kJ/mol

atom x y z Fx Fy Fz
C1 -1.772 -1.303 -3.737 0.0 2.4 0.5
C2 -1.611 -0.362 -2.632 -0.3 4.8 3.3
C3 -1.484 0.422 -1.724 -1.6 -2.3 -7.0
C4 -1.321 1.346 -0.604 2.3 4.8 -0.9
C5 -0.719 0.706 0.636 6.5 -6.0 -13.3
O6 -1.059 1.029 1.746 -1.4 4.0 12.0
C7 0.354 -0.339 0.392 -205.6 -67.2 -220.4
O8 0.875 -0.868 1.494 437.3 318.3 389.3
C9 1.831 0.316 2.057 -80.3 -77.7 -52.6
C10 2.435 -0.065 3.371 -28.5 -31.4 -23.2
O11 2.013 1.345 1.462 -70.9 -190.0 38.0
H12 -1.805 -2.327 -3.370 0.3 -1.8 0.7
H13 -0.945 -1.218 -4.439 -0.1 -0.2 0.0
H14 -2.697 -1.106 -4.275 -0.3 -0.1 -0.5
H15 -0.639 2.154 -0.887 -3.1 -0.3 -1.0
H16 -2.267 1.800 -0.318 -1.6 1.0 -0.3
H17 1.044 0.022 -0.370 20.2 2.9 1.9
H18 -0.113 -1.255 0.037 -65.3 34.5 -116.3
H19 2.987 -0.997 3.265 -4.5 0.4 -2.1
H20 3.093 0.727 3.710 -0.3 5.2 -5.4
H21 1.639 -0.229 4.094 -3.0 -1.4 -2.7